Computed torsional profiles (isolated molecules, the rest relaxed at each angle, atoms numbered as in the SMILES, hydrogens last, from a machine-learned potential, ±0.4 kJ/mol)

CC=C=CCC#N:

C3-C4-C5-C6 angle (degrees)  energy (kJ/mol)
0                            0
60                           7
120                          1
180                          7
240                          1
300                          7

C[C@@H](C=O)CCl:

C1-C2-C5-Cl6 angle (degrees)  energy (kJ/mol)
0                             19
60                            0
120                           12
180                           5
240                           23
300                           4

Oc1ccco1:

H7-O1-C2-C3 angle (degrees)  energy (kJ/mol)
0                            3
60                           7
120                          4
180                          0
240                          4
300                          7